## Conformers, computed (isolated molecules, atoms numbered as in the SMILES, hydrogens last, machine-learned potential, ±0.4 kJ/mol)

### CCOc1nc(F)n[nH]1

| conformer | shape | energy above the lowest (kJ/mol) |
| --- | --- | --- |
| 1 | C1-C2-O3-C4 180°; C2-O3-C4-N5 0° | 0.00 |
| 2 | C1-C2-O3-C4 80°; C2-O3-C4-N5 3° | 0.43 |
| 3 | C1-C2-O3-C4 -180°; C2-O3-C4-N5 180° | 18.89 |
| 4 | C1-C2-O3-C4 78°; C2-O3-C4-N5 -176° | 23.59 |

### CCOc1nc(N)c(OC)c(C(=O)O)n1

| conformer | shape | energy above the lowest (kJ/mol) |
| --- | --- | --- |
| 1 | C1-C2-O3-C4 -180°; C2-O3-C4-N5 0°; N5-C6-N7-H21 -13°; C6-C8-O9-C10 107°; C8-C11-C12-O13 4°; hydrogen bond O14-H···N15 1.90 Å | 0.00 |
| 2 | C1-C2-O3-C4 -80°; C2-O3-C4-N5 178°; N5-C6-N7-H21 166°; C6-C8-O9-C10 -106°; C8-C11-C12-O13 -5°; hydrogen bond O14-H···N15 1.91 Å | 2.92 |
| 3 | C1-C2-O3-C4 179°; C2-O3-C4-N5 -179°; N5-C6-N7-H21 160°; C6-C8-O9-C10 -93°; C8-C11-C12-O13 -36° | 15.02 |

### CCOc1nc(N)c2nc(Cl)sc2n1

| conformer | shape | energy above the lowest (kJ/mol) |
| --- | --- | --- |
| 1 | C1-C2-O3-C4 180°; C2-O3-C4-N5 180°; N5-C6-N7-H20 10° | 0.00 |
| 2 | C1-C2-O3-C4 82°; C2-O3-C4-N5 -179°; N5-C6-N7-H20 178° | 1.85 |
| 3 | C1-C2-O3-C4 179°; C2-O3-C4-N5 1°; N5-C6-N7-H20 172° | 3.29 |
| 4 | C1-C2-O3-C4 -80°; C2-O3-C4-N5 -4°; N5-C6-N7-H20 -174° | 5.13 |